**Geometry of CC(=O)N[C@@H]1C[C@H](F)CCC1=O, C8H12FNO2, computed (gas phase, Å, at the energy minimum)**

Rotational constants (GHz): 1.449, 0.599, 0.456

24
CC(=O)N[C@@H]1C[C@H](F)CCC1=O
H -1.426 -1.119 -0.751
C 2.581 -2.725 -1.011
C 0.176 -0.114 0.266
C -1.112 -0.093 -0.568
C -1.778 2.108 0.430
O 0.425 -2.832 0.026
C 0.583 1.311 0.590
H -0.680 1.699 2.243
C -0.489 2.134 1.258
H -1.617 2.611 -0.526
F -3.337 0.695 -0.642
H 2.302 -3.514 -1.704
C -2.197 0.680 0.151
H 3.166 -3.175 -0.211
H -0.912 0.386 -1.529
H -2.574 2.636 0.952
H -0.117 3.146 1.397
H 2.065 -0.218 -0.616
N 1.259 -0.783 -0.397
O 1.673 1.747 0.292
C 1.327 -2.140 -0.416
H -2.468 0.174 1.082
H -0.041 -0.629 1.209
H 3.190 -1.985 -1.525